Bond dissociation enthalpies of COc1ccnc(Cl)c1, calculated (gas phase, 298.15 K, ±0.5 kcal/mol)

bond,radicals formed,bond dissociation enthalpy (kcal/mol)
C-O,[CH3] (methyl radical) + [O]c1ccnc(Cl)c1,73.6
C-O,C[O] (methoxy radical) + Clc1c[c]ccn1,103.8
C-Cl,COc1c[c]ncc1 + [Cl] (chlorine atom),92.8
C-H,[CH2]Oc1ccnc(Cl)c1 + [H] (hydrogen atom),98.9
C-H,COc1[c]cnc(Cl)c1 + [H] (hydrogen atom),114.5
C-H,COc1c[c]nc(Cl)c1 + [H] (hydrogen atom),108.3
C-H,COc1[c]c(Cl)ncc1 + [H] (hydrogen atom),114.4